# Enthalpies of homolysis of CC(=O)NCNS(=O)(=O)c1cccc(O)c1, calculated (isolated molecules, 298.15 K, from a machine-learned potential, ±0.6 kcal/mol)

| bond | radicals formed | enthalpy of homolysis (kcal/mol) |
| --- | --- | --- |
| N-S | CC(=O)NC[NH] + O=[S](=O)c1cccc(O)c1 | 77.4 |
| C-S | CC(=O)NCN[S](=O)=O + Oc1c[c]ccc1 | 86.1 |
| O-H | CC(=O)NCNS(=O)(=O)c1cccc([O])c1 + [H] | 89.1 |
| C-N | [CH2]NC(C)=O + [NH]S(=O)(=O)c1cccc(O)c1 | 90.5 |
| C-C | [CH3] + O=[C]NCNS(=O)(=O)c1cccc(O)c1 | 91.0 |
| C-H | CC(=O)N[CH]NS(=O)(=O)c1cccc(O)c1 + [H] | 94.4 |
| C-N | CC([NH])=O + [CH2]NS(=O)(=O)c1cccc(O)c1 | 96.1 |
| C-H | [CH2]C(=O)NCNS(=O)(=O)c1cccc(O)c1 + [H] | 98.4 |
| C-N | C[C]=O + [NH]CNS(=O)(=O)c1cccc(O)c1 | 100.5 |
| N-H | CC(=O)NC[N]S(=O)(=O)c1cccc(O)c1 + [H] | 106.1 |
| N-H | CC(=O)[N]CNS(=O)(=O)c1cccc(O)c1 + [H] | 109.3 |
| C-O | CC(=O)NCNS(=O)(=O)c1c[c]ccc1 + [OH] | 111.7 |
| C-H | CC(=O)NCNS(=O)(=O)c1c[c]cc(O)c1 + [H] | 113.3 |
| C-H | CC(=O)NCNS(=O)(=O)c1cc[c]c(O)c1 + [H] | 113.7 |
| C-H | CC(=O)NCNS(=O)(=O)c1[c]ccc(O)c1 + [H] | 115.5 |
| C-H | CC(=O)NCNS(=O)(=O)c1[c]c(O)ccc1 + [H] | 116.1 |